## Isomers, calculated (gas phase, 298.15 K)

### C9H8N2O (±0.2 kcal/mol)

isomer                enthalpy above the lowest of these (kcal/mol)
N#CC/C=C/C=N/c1ccco1  0.0
N#CC/C=C\C=N\c1ccco1  2.3
N#CC/C=C/C=N\c1ccco1  3.6
N#CC/C=C\C=N/c1ccco1  6.8

### C12H19FN4O3S3 (±0.3 kcal/mol)

isomer                                                 enthalpy above the lowest of these (kcal/mol)
C=C[C@@]1(Cc2nnns2)S[C@@](F)(NCOCC)C[C@H]1S(C)(=O)=O   0.0
C=C[C@@]1(Cc2nnns2)S[C@](F)(NCOCC)C[C@@H]1S(C)(=O)=O   2.2
C=C[C@@]1(Cc2nnns2)S[C@](F)(NCOCC)C[C@H]1S(C)(=O)=O    2.5
C=C[C@@]1(Cc2nnns2)S[C@@](F)(NCOCC)C[C@@H]1S(C)(=O)=O  2.9

### C5H6ClNO3 (±0.5 kcal/mol)

isomer                               enthalpy above the lowest of these (kcal/mol)
O=C1NC(=O)[C@@H](CCl)[C@@H]1O        0.0
O=C1NC(=O)[C@@H](CO)[C@@H]1Cl        3.4
O=C(O)[C@@H]1C(=O)N[C@H]1CCl         13.3
N#CCCOC(=O)OCCl                      23.3
N#CCOC(=O)OCCCl                      27.5
O=C1[C@@H](Cl)CC[C@@H]1[N+](=O)[O-]  84.6

### C7H5ClN4O4S (±0.7 kcal/mol)

isomer                                                   enthalpy above the lowest of these (kcal/mol)
O=C(c1ncn[nH]1)[C@@]12O[C@@H]1C[C@](Cl)([N+](=O)[O-])S2  0.0
COc1nsc2nncc(O[C@@H](Cl)[N+](=O)[O-])c12                 9.0